Calculated proton affinities of CCC(=O)C=CCOC (isolated molecules, 298.15 K, machine-learned potential, ±0.5 kcal/mol):

ion formed,atom,proton affinity (kcal/mol)
CCC(=[OH+])C=CCOC,O,209.2